Vibrations (calculated, isolated molecules, harmonic)

**CC(C)[C@H]1CCCN[C@@H](O)[C@H]1NC(=O)Nc1ccccc1, C16H25N3O2**

Frequencies (harmonic, cm-1): 16, 30, 39, 45, 62, 76, 93, 109, 155, 159, 160, 199, 232, 246, 253, 278, 294, 318, 326, 355, 379, 386, 406, 411, 417, 420, 459, 460, 493, 504, 519, 567, 622, 637, 649, 675, 692, 714, 768, 776, 806, 826, 851, 856, 878, 889, 903, 923, 931, 932, 969, 980, 986, 1003, 1005, 1017, 1031, 1048, 1059, 1064, 1094, 1099, 1106, 1137, 1147, 1171, 1173, 1186, 1194, 1197, 1210, 1231, 1250, 1270, 1277, 1282, 1308, 1318, 1320, 1332, 1346, 1353, 1359, 1362, 1373, 1391, 1402, 1407, 1410, 1416, 1425, 1431, 1438, 1488, 1489, 1492, 1503, 1504, 1506, 1509, 1515, 1532, 1538, 1552, 1635, 1653, 1749, 2962, 2984, 2998, 3020, 3024, 3024, 3032, 3038, 3068, 3088, 3093, 3096, 3102, 3124, 3125, 3139, 3180, 3184, 3194, 3200, 3212, 3536, 3606, 3632, 3792
Zero-point energy: 1058.0 kJ/mol
Entropy at 298.15 K (vibrations below 60 cm^-1 counted as 60): 619.2 J/(mol K)
Rotational constants (GHz): 0.443, 0.213, 0.197

**CC(C)[C@H]1CCCN[C@@H](O)[C@@H]1NC(=O)Nc1ccccc1, C16H25N3O2**

Frequencies (harmonic, cm-1): 20, 25, 34, 67, 78, 88, 108, 143, 161, 188, 206, 224, 232, 246, 246, 263, 266, 289, 327, 344, 365, 373, 396, 402, 414, 450, 476, 513, 518, 555, 561, 573, 624, 660, 695, 705, 723, 766, 775, 795, 806, 841, 856, 868, 882, 891, 898, 919, 927, 949, 963, 976, 984, 988, 1004, 1016, 1016, 1039, 1052, 1059, 1072, 1092, 1106, 1134, 1141, 1152, 1172, 1184, 1197, 1203, 1216, 1226, 1252, 1277, 1290, 1301, 1306, 1324, 1326, 1344, 1356, 1357, 1366, 1371, 1388, 1400, 1406, 1409, 1413, 1421, 1428, 1463, 1471, 1483, 1487, 1490, 1492, 1507, 1510, 1513, 1516, 1520, 1537, 1615, 1654, 1679, 1757, 3019, 3023, 3029, 3031, 3036, 3037, 3043, 3044, 3051, 3073, 3087, 3093, 3101, 3103, 3111, 3112, 3165, 3183, 3191, 3207, 3254, 3341, 3530, 3622, 3842
Zero-point energy: 1061.5 kJ/mol
Entropy at 298.15 K (vibrations below 60 cm^-1 counted as 60): 606.7 J/(mol K)
Rotational constants (GHz): 0.451, 0.213, 0.190

**CC(C)[C@H]1CCCN[C@H]1Cc1ncc(/N=N/c2ccccn2)s1, C17H23N5S**

Frequencies (harmonic, cm-1): 8, 14, 26, 37, 42, 62, 73, 114, 115, 170, 173, 193, 210, 237, 258, 270, 277, 297, 309, 334, 347, 380, 386, 390, 416, 432, 470, 503, 520, 531, 560, 566, 583, 627, 637, 667, 675, 695, 741, 749, 750, 782, 800, 805, 848, 862, 882, 888, 908, 912, 926, 938, 945, 961, 977, 988, 998, 1006, 1016, 1064, 1071, 1079, 1091, 1109, 1116, 1126, 1130, 1162, 1171, 1173, 1192, 1214, 1222, 1233, 1243, 1255, 1260, 1293, 1299, 1319, 1324, 1330, 1332, 1351, 1373, 1373, 1385, 1387, 1396, 1402, 1409, 1411, 1427, 1449, 1477, 1485, 1485, 1488, 1493, 1496, 1501, 1502, 1506, 1513, 1518, 1524, 1562, 1623, 1627, 2982, 2992, 3019, 3021, 3028, 3035, 3041, 3045, 3057, 3080, 3085, 3093, 3101, 3105, 3107, 3110, 3123, 3179, 3194, 3214, 3230, 3234, 3526
Zero-point energy: 1016.0 kJ/mol
Entropy at 298.15 K (vibrations below 60 cm^-1 counted as 60): 637.1 J/(mol K)
Rotational constants (GHz): 0.582, 0.090, 0.086

**CC(C)[C@H]1CCCN[C@H]1SC[C@@]12CC[C@@H]1C2, C14H25NS**

Frequencies (harmonic, cm-1): 26, 50, 62, 85, 96, 132, 148, 163, 188, 210, 233, 264, 282, 297, 305, 334, 370, 404, 405, 428, 445, 447, 487, 555, 586, 612, 691, 720, 754, 770, 784, 802, 842, 870, 877, 882, 905, 915, 928, 939, 955, 963, 972, 975, 982, 1006, 1017, 1034, 1061, 1076, 1095, 1107, 1110, 1141, 1147, 1162, 1176, 1181, 1192, 1201, 1226, 1236, 1242, 1258, 1263, 1273, 1291, 1294, 1316, 1334, 1342, 1356, 1368, 1378, 1387, 1394, 1402, 1403, 1410, 1419, 1450, 1477, 1484, 1487, 1491, 1492, 1493, 1500, 1506, 1509, 1516, 1526, 2958, 3012, 3021, 3025, 3030, 3033, 3042, 3043, 3050, 3057, 3071, 3086, 3092, 3094, 3095, 3101, 3103, 3105, 3107, 3121, 3122, 3124, 3188, 3207, 3498
Zero-point energy: 973.5 kJ/mol
Entropy at 298.15 K (vibrations below 60 cm^-1 counted as 60): 542.1 J/(mol K)
Rotational constants (GHz): 0.719, 0.349, 0.278

**CC(C)[C@H]1CCCN[C@H]2CCCCC[C@H]21, C14H27N**

Frequencies (harmonic, cm-1): 69, 93, 109, 126, 150, 179, 214, 232, 236, 256, 285, 295, 304, 320, 338, 356, 386, 396, 442, 464, 512, 536, 559, 616, 647, 742, 768, 803, 815, 828, 849, 866, 881, 906, 925, 945, 952, 964, 975, 992, 1008, 1032, 1043, 1057, 1068, 1084, 1091, 1113, 1130, 1144, 1166, 1172, 1192, 1200, 1214, 1229, 1232, 1250, 1272, 1280, 1292, 1305, 1312, 1329, 1340, 1348, 1357, 1370, 1371, 1379, 1385, 1390, 1393, 1400, 1402, 1407, 1412, 1414, 1423, 1437, 1477, 1486, 1489, 1492, 1494, 1500, 1502, 1504, 1509, 1513, 1515, 1517, 1523, 2905, 2941, 2998, 3005, 3009, 3015, 3019, 3023, 3026, 3028, 3032, 3034, 3042, 3050, 3054, 3062, 3065, 3074, 3075, 3079, 3094, 3097, 3102, 3104, 3107, 3112, 3529
Zero-point energy: 1040.6 kJ/mol
Entropy at 298.15 K (vibrations below 60 cm^-1 counted as 60): 495.9 J/(mol K)
Rotational constants (GHz): 0.708, 0.542, 0.404

**CC(C)[C@H]1CCCN[C@@H]2CCCCC[C@H]21, C14H27N**

Frequencies (harmonic, cm-1): 64, 84, 105, 120, 165, 190, 222, 224, 232, 279, 288, 308, 314, 338, 354, 369, 393, 413, 454, 459, 494, 512, 526, 542, 652, 746, 772, 804, 808, 844, 851, 872, 903, 913, 922, 933, 963, 969, 973, 982, 1003, 1019, 1051, 1060, 1078, 1093, 1103, 1123, 1135, 1149, 1161, 1182, 1189, 1198, 1208, 1228, 1231, 1243, 1262, 1294, 1303, 1309, 1316, 1329, 1342, 1344, 1358, 1362, 1377, 1378, 1385, 1392, 1393, 1397, 1398, 1405, 1405, 1416, 1421, 1427, 1485, 1486, 1488, 1492, 1493, 1496, 1497, 1502, 1506, 1510, 1514, 1518, 1522, 2928, 2933, 3006, 3008, 3010, 3017, 3020, 3022, 3024, 3025, 3027, 3030, 3032, 3037, 3052, 3060, 3068, 3068, 3072, 3075, 3076, 3079, 3093, 3100, 3113, 3116, 3534
Zero-point energy: 1040.5 kJ/mol
Entropy at 298.15 K (vibrations below 60 cm^-1 counted as 60): 496.2 J/(mol K)
Rotational constants (GHz): 0.744, 0.502, 0.358